## Computed conformers (isolated molecules, atoms numbered as in the SMILES, hydrogens last, machine-learned potential, ±0.1 kcal/mol)

### CN[C@]1(OC)O[C@@](N)(C(F)(F)F)[C@H](F)[C@H]1C(C)(C)CC(C)C

conformer,shape,relative energy (kcal/mol)
1,C1-N2-C3-O4 -176°; N2-C3-O4-C5 -60°; O6-C7-N8-H30 67°; O6-C7-C9-F10 177°; C13-C15-C16-C17 -80°,0.00
2,C1-N2-C3-O4 -177°; N2-C3-O4-C5 -58°; O6-C7-N8-H30 -81°; O6-C7-C9-F10 53°; C13-C15-C16-C17 -79°,1.20
3,C1-N2-C3-O4 179°; N2-C3-O4-C5 -59°; O6-C7-N8-H30 -172°; O6-C7-C9-F10 -178°; C13-C15-C16-C17 165°,1.71
4,C1-N2-C3-O4 55°; N2-C3-O4-C5 -104°; O6-C7-N8-H30 69°; O6-C7-C9-F10 -63°; C13-C15-C16-C17 163°,2.98
5,C1-N2-C3-O4 -175°; N2-C3-O4-C5 -59°; O6-C7-N8-H30 68°; O6-C7-C9-F10 57°; C13-C15-C16-C17 159°,3.50

### CN(C)/C(=C\CC#N)C1CC1

conformer,shape,relative energy (kcal/mol)
1,C1-N2-C4-C5 -150°; C4-C5-C6-C7 -105°; N2-C4-C9-C10 -163°,0.00
2,C1-N2-C4-C5 -77°; C4-C5-C6-C7 -138°; N2-C4-C9-C10 163°,0.34
3,C1-N2-C4-C5 -152°; C4-C5-C6-C7 -104°; N2-C4-C9-C10 150°,0.43

### CC(C)(C)NCc1nnns1

conformer,shape,relative energy (kcal/mol)
1,C1-C2-N5-C6 -170°; C2-N5-C6-C7 -163°; N5-C6-C7-N8 -159°,0.00
2,C1-C2-N5-C6 -63°; C2-N5-C6-C7 -99°; N5-C6-C7-N8 158°,0.12
3,C1-C2-N5-C6 -73°; C2-N5-C6-C7 63°; N5-C6-C7-N8 -113°,2.43
4,C1-C2-N5-C6 -64°; C2-N5-C6-C7 -93°; N5-C6-C7-N8 -43°,4.64

### CC#CCC(=O)/C=C(/O)C(C)C

conformer,shape,relative energy (kcal/mol)
1,C3-C4-C5-O6 -142°; C4-C5-C7-C8 -176°; C7-C8-O9-H19 2°; C7-C8-C10-C11 -103°,0.00
2,C3-C4-C5-O6 -143°; C4-C5-C7-C8 171°; C7-C8-O9-H19 -2°; C7-C8-C10-C11 -129°,0.03
3,C3-C4-C5-O6 133°; C4-C5-C7-C8 -179°; C7-C8-O9-H19 0°; C7-C8-C10-C11 -116°,0.05
4,C3-C4-C5-O6 -139°; C4-C5-C7-C8 -175°; C7-C8-O9-H19 -175°; C7-C8-C10-C11 -89°,0.91
5,C3-C4-C5-O6 -138°; C4-C5-C7-C8 -175°; C7-C8-O9-H19 -176°; C7-C8-C10-C11 -89°,0.92

### CC#CCC(=O)/C=C(\O)C(C)C

conformer,shape,relative energy (kcal/mol)
1,C3-C4-C5-O6 -162°; C4-C5-C7-C8 179°; C7-C8-O9-H19 0°; C7-C8-C10-C11 -116°; hydrogen bond O9-H···O6 1.63 Å,0.00
2,C3-C4-C5-O6 -163°; C4-C5-C7-C8 179°; C7-C8-O9-H19 0°; C7-C8-C10-C11 -113°; hydrogen bond O9-H···O6 1.64 Å,0.01
3,C3-C4-C5-O6 -171°; C4-C5-C7-C8 179°; C7-C8-O9-H19 0°; C7-C8-C10-C11 11°; hydrogen bond O9-H···O6 1.63 Å,0.17
4,C3-C4-C5-O6 -166°; C4-C5-C7-C8 177°; C7-C8-O9-H19 0°; C7-C8-C10-C11 -12°; hydrogen bond O9-H···O6 1.63 Å,0.18
5,C3-C4-C5-O6 -158°; C4-C5-C7-C8 178°; C7-C8-O9-H19 0°; C7-C8-C10-C11 117°; hydrogen bond O9-H···O6 1.64 Å,0.19

### FC(F)(F)O[C@H]1CCS[C@H]2CC[C@H]12

conformer,shape,relative energy (kcal/mol)
1,F1-C2-O5-C6 176°; C2-O5-C6-C7 137°; O5 on C6 equatorial; C11 on C10 equatorial; C12 on C13 equatorial,0.00
2,F1-C2-O5-C6 -165°; C2-O5-C6-C7 173°; O5 on C6 equatorial; C11 on C10 equatorial; C12 on C13 equatorial,0.38
3,F1-C2-O5-C6 51°; C2-O5-C6-C7 -87°; O5 on C6 equatorial; C11 on C10 equatorial; C12 on C13 equatorial,2.46
4,F1-C2-O5-C6 -56°; C2-O5-C6-C7 102°,2.85
5,F1-C2-O5-C6 75°; C2-O5-C6-C7 -46°; O5 on C6 equatorial; C11 on C10 equatorial; C12 on C13 equatorial,3.16